Bonds broken and formed, computed (gas phase, 298.15 K, bond dissociation enthalpies in kJ/mol, ±2 kJ/mol):

C=CC=C(O)CC=O + ammonia, N -> C=CC=C(N)O + acetaldehyde, CC=O: ΔH 11 kJ/mol
  broken: C-C in C=CC=C(O)CC=O 401, N-H in ammonia, N 449
  formed: C-N in C=CC=C(N)O 440, C-H in acetaldehyde, CC=O 399

N#CC(O)C(=O)OCS + chloromethane, CCl -> CC(=O)OCS + N#CC(O)Cl: ΔH -11 kJ/mol
  broken: C-C in N#CC(O)C(=O)OCS 326, C-Cl in chloromethane, CCl 350
  formed: C-C in CC(=O)OCS 399, C-Cl in N#CC(O)Cl 288

1-butene, C=CCC + hydrogen fluoride, F -> C=CCF + methane, C: ΔH 39 kJ/mol
  broken: C-C in 1-butene, C=CCC 314, F-H in hydrogen fluoride, F 570
  formed: C-F in C=CCF 407, C-H in methane, C 438

C=CC(C#N)N=C=O + hydrogen sulfide, S -> C=CS + N#CCN=C=O: ΔH 20 kJ/mol
  broken: C-C in C=CC(C#N)N=C=O 360, S-H in hydrogen sulfide, S 380
  formed: C-S in C=CS 361, C-H in N#CCN=C=O 359

OC(Cl)C(F)F + hydrogen sulfide, S -> FC(F)S + OCCl: ΔH 39 kJ/mol
  broken: C-C in OC(Cl)C(F)F 374, S-H in hydrogen sulfide, S 380
  formed: C-S in FC(F)S 316, C-H in OCCl 399

O=C1CCC(S)N1 + hydrogen chloride, Cl -> O=C1CCC(S)(Cl)N1 + hydrogen, [H][H]: ΔH 57 kJ/mol
  broken: C-H in O=C1CCC(S)N1 376, Cl-H in hydrogen chloride, Cl 431
  formed: C-Cl in O=C1CCC(S)(Cl)N1 315, H-H in hydrogen, [H][H] 435